## Computed conformers (isolated molecules, atoms numbered as in the SMILES, hydrogens last, ±0.4 kJ/mol)

### Cc1ccc([C@H]2NC(=O)[C@@H]2C2CCC2)cc1

conformer	shape	relative energy (kJ/mol)
1	C4-C5-C6-N7 -35°; C8-C10-C11-C12 -43°	0.0
2	C4-C5-C6-N7 -33°; C8-C10-C11-C12 -43°	0.0
3	C4-C5-C6-N7 -33°; C8-C10-C11-C12 77°	2.8
4	C4-C5-C6-N7 -24°; C8-C10-C11-C12 80°	2.8
5	C4-C5-C6-N7 -36°; C8-C10-C11-C12 -39°	3.8

### Cc1ccc([C@H]2NC(=O)[C@H]2N)cc1

conformer	shape	relative energy (kJ/mol)
1	C4-C5-C6-N7 160°; C8-C10-N11-H22 -74°	0.0
2	C4-C5-C6-N7 -27°; C8-C10-N11-H22 60°	2.6
3	C4-C5-C6-N7 147°; C8-C10-N11-H22 -52°	6.9

### Cc1ccc([C@H]2NC(=O)[C@@H]2N)cc1

conformer	shape	relative energy (kJ/mol)
1	C4-C5-C6-N7 157°; C8-C10-N11-H22 -33°	0.0
2	C4-C5-C6-N7 155°; C8-C10-N11-H22 85°	0.0
3	C4-C5-C6-N7 -27°; C8-C10-N11-H22 155°	1.9
4	C4-C5-C6-N7 -29°; C8-C10-N11-H22 -53°	5.5